Calculated bonds broken and formed (gas phase, 298.15 K, bond dissociation enthalpies in kcal/mol, ±0.6 kcal/mol):

C=CN1CC(N(C)C)CC1=O + ClCl -> C=CN1CC(N(C)CCl)CC1=O + Cl: ΔH -33.7 kcal/mol
  broken: C-H in C=CN1CC(N(C)C)CC1=O 92.6, Cl-Cl in ClCl 57.8
  formed: C-Cl in C=CN1CC(N(C)CCl)CC1=O 81.1, H-Cl in Cl 103.0

O=CCCOc1ccccc1 + Br -> BrCCOc1ccccc1 + C=O: ΔH 12.2 kcal/mol
  broken: C-C in O=CCCOc1ccccc1 84.2, Br-H in Br 87.2
  formed: C-Br in BrCCOc1ccccc1 71.1, C-H in C=O 88.1